Torsional profiles, calculated (gas phase, the rest relaxed at each angle, atoms numbered as in the SMILES, hydrogens last, ±0.1 kcal/mol)

NC1=CC(=O)OC1=O

H9-N1-C2-C3 angle (degrees),energy (kcal/mol)
-165,0.1
-150,1.0
-135,2.8
-120,5.2
-105,8.0
-90,7.8
-75,5.4
-60,3.2
-45,1.4
-30,0.4
-15,0.0
0,0.0
15,0.0
30,0.4
45,1.4
60,3.2
75,5.4
90,7.8
105,8.0
120,5.2
135,2.8
150,1.0
165,0.1
180,0.0

C=CC[C@@H]1CCC=C1C#CC

C1-C2-C3-C4 angle (degrees),energy (kcal/mol)
-165,2.1
-150,1.4
-135,0.7
-120,0.3
-105,0.5
-90,1.0
-75,1.7
-60,2.2
-45,2.2
-30,1.5
-15,1.0
0,1.0
15,1.6
30,2.5
45,3.2
60,3.0
75,2.1
90,1.0
105,0.2
120,0.0
135,0.3
150,1.0
165,1.9
180,2.4

CO/C=C/C(C)C

C3-C4-C5-C6 angle (degrees),energy (kcal/mol)
-165,1.9
-150,1.0
-135,0.3
-120,0.0
-105,0.2
-90,0.9
-75,1.8
-60,2.4
-45,2.4
-30,1.6
-15,0.9
0,0.6
15,0.9
30,1.6
45,2.4
60,2.4
75,1.8
90,0.9
105,0.2
120,0.0
135,0.3
150,1.0
165,1.9
180,2.4